Calculated deprotonation enthalpies of C=CC1CCC(C=O)C(C(F)(F)F)C1 (gas phase, 298.15 K, from a machine-learned potential, ±0.6 kcal/mol):

ion formed                     atom  deprotonation enthalpy (kcal/mol)
C=CC1CC[C-](C=O)C(C(F)(F)F)C1  C     351.6